# Geometry of CC(=O)Nc1nc(C#Cc2ccccn2)no1, C11H8N4O2 (calculated, isolated molecules, Å, at the energy minimum)

25
CC(=O)Nc1nc(C#Cc2ccccn2)no1
H -0.961 -3.250 -2.269
H -0.130 -4.483 -3.263
C 0.293 4.644 -0.914
C 0.292 5.531 0.158
C 0.116 3.642 1.604
C -0.202 -4.952 -1.222
H -0.284 -5.213 0.794
O -0.240 -3.089 1.895
H 0.197 5.669 2.304
N -0.103 -2.085 -0.078
C 0.042 1.413 0.605
N -0.227 -4.484 0.100
C 0.126 2.836 0.463
H 0.362 5.013 -1.929
O -0.246 -6.146 -1.392
H 0.360 6.594 -0.018
C 0.201 5.016 1.443
N -0.185 -1.708 2.164
H 0.043 3.187 2.580
C -0.028 0.220 0.780
H 0.779 -3.342 -2.228
C -0.186 -3.208 0.565
N 0.212 3.321 -0.785
C -0.124 -3.942 -2.323
C -0.107 -1.184 0.966

Rotational constants (GHz): 1.488, 0.153, 0.139